## Calculated conformers of Cc1cccc(C(=O)CO)c1 (isolated molecules, atoms numbered as in the SMILES, hydrogens last, from a machine-learned potential, ±0.4 kJ/mol)

conformer  shape                                                                                    ΔE (kJ/mol)
1          C5-C6-C7-O8 -180°; C6-C7-C9-O10 180°; C7-C9-O10-H20 1°; hydrogen bond O10-H···O8 1.98 Å  0.0
2          C5-C6-C7-O8 0°; C6-C7-C9-O10 179°; C7-C9-O10-H20 1°; hydrogen bond O10-H···O8 1.98 Å     0.5
3          C5-C6-C7-O8 -177°; C6-C7-C9-O10 58°; C7-C9-O10-H20 66°                                   20.2
4          C5-C6-C7-O8 0°; C6-C7-C9-O10 60°; C7-C9-O10-H20 68°                                      20.4
5          C5-C6-C7-O8 -158°; C6-C7-C9-O10 57°; C7-C9-O10-H20 -57°                                  24.1